**Bond lengths and angles of CC(C)(C)[C@H]1CC[C@H]2[C@H](S(C)(=O)=O)CC[C@H]3CCN[C@]32C1 (calculated, gas phase, atoms numbered as in the SMILES, hydrogens last)**

bond: length (Å)
C1-C2: 1.530
C2-C3: 1.529
C2-C4: 1.530
C2-C5: 1.548
C5-C6: 1.525
C6-C7: 1.535
C7-C8: 1.540
C8-C9: 1.535
C9-S10: 1.796
S10-C11: 1.771
S10=O12: 1.436
S10=O13: 1.438
C9-C14: 1.527
C14-C15: 1.520
C15-C16: 1.522
C16-C17: 1.531
C17-C18: 1.542
C18-N19: 1.474
N19-C20: 1.473
C20-C21: 1.554
C21-C5: 1.537
C20-C8: 1.534
C20-C16: 1.536
C1-H22: 1.090
C1-H23: 1.091
C1-H24: 1.092
C3-H25: 1.091
C3-H26: 1.091
C3-H27: 1.090
C4-H28: 1.091
C4-H29: 1.091
C4-H30: 1.089
C5-H31: 1.097
C6-H32: 1.089
C6-H33: 1.093
C7-H34: 1.091
C7-H35: 1.089
C8-H36: 1.095
C9-H37: 1.093
C11-H38: 1.088
C11-H39: 1.084
C11-H40: 1.087
C14-H41: 1.090
C14-H42: 1.094
C15-H43: 1.092
C15-H44: 1.092
C16-H45: 1.092
C17-H46: 1.089
C17-H47: 1.089
C18-H48: 1.093
C18-H49: 1.090
N19-H50: 1.009
C21-H51: 1.092
C21-H52: 1.093

angle: value (degrees)
C1-C2-C3: 109.1
C1-C2-C4: 107.8
C1-C2-C5: 109.8
C3-C2-C4: 108.7
C3-C2-C5: 112.0
C4-C2-C5: 109.4
C2-C5-C6: 114.4
C2-C5-C21: 113.2
C6-C5-C21: 108.6
C5-C6-C7: 110.7
C6-C7-C8: 112.9
C7-C8-C9: 113.1
C7-C8-C20: 110.0
C9-C8-C20: 111.8